## Reaction thermochemistry (calculated, isolated molecules, 298.15 K, ±0.04 eV)

| reaction | reaction enthalpy (eV) | Gibbs energy of reaction (eV) | log10 K |
| --- | --- | --- | --- |
| 1-(2-furyl)naphthalene (c1coc(-c2cccc3ccccc23)c1) + nitric acid (O[N+](=O)[O-]) → O=[N+]([O-])c1cc(-c2ccco2)c2ccccc2c1 + water (O) | -1.323 | -1.262 | 21.3 |
| 1-(2-furyl)naphthalene (c1coc(-c2cccc3ccccc23)c1) + chlorine (ClCl) → Clc1ccoc1-c1cccc2ccccc12 + hydrogen chloride (Cl) | -1.138 | -1.111 | 18.8 |
| 1-(2-furyl)naphthalene (c1coc(-c2cccc3ccccc23)c1) + chlorine (ClCl) → Clc1coc(-c2cccc3ccccc23)c1 + hydrogen chloride (Cl) | -1.133 | -1.115 | 18.9 |
| 1-(2-furyl)naphthalene (c1coc(-c2cccc3ccccc23)c1) + nitric acid (O[N+](=O)[O-]) → O=[N+]([O-])c1ccc2c(-c3ccco3)cccc2c1 + water (O) | -1.327 | -1.270 | 21.5 |